# Computed dissociation curves (gas phase, molecules kept rigid in the shapes that they have in contact, zero with the same shapes far apart, machine-learned potential, ±0.004 eV)

## Oc1ccccn1 and c1ccc2[nH]ccc2c1, N···H

distance (Å): interaction energy (eV)
1.62: -0.154
1.82: -0.335
2.02: -0.377
2.22: -0.354
2.42: -0.308
2.72: -0.231
3.02: -0.166
3.52: -0.093
4.02: -0.052
5.02: -0.019
6.02: -0.008
8.02: -0.002

## CP(C)[C@@H](O)Cl and C#C, P···C

3.34: -0.114
3.54: -0.182
3.74: -0.198
3.94: -0.188
4.14: -0.166
4.44: -0.129
4.74: -0.095
5.24: -0.056
5.74: -0.033
6.74: -0.011
7.74: -0.005
9.74: -0.001

## [C-]#N and Clc1ccccc1, N···C

2.80: -0.366
3.00: -0.490
3.20: -0.519
3.40: -0.502
3.60: -0.464
3.90: -0.397
4.20: -0.334
4.70: -0.251
5.20: -0.193
6.20: -0.119
7.20: -0.082
9.20: -0.048

## Cl/C=C/C=C/Br and CSC, C···S

3.28: -0.117
3.48: -0.189
3.68: -0.206
3.88: -0.196
4.08: -0.175
4.38: -0.138
4.68: -0.105
5.18: -0.065
5.68: -0.041
6.68: -0.016
7.68: -0.008
9.68: -0.002